**Bond dissociation enthalpy by substituent (computed, isolated molecules, 298.15 K, from a machine-learned potential, ±0.02 eV)**

| substituent | molecule | product | bond dissociation enthalpy (eV) |
| --- | --- | --- | --- |
| acetamido | CC(=O)NCCCCC(C)C | [CH2]CNC(C)=O + [CH2]CC(C)C | 3.876 |
| amino | CC(C)CCCCN | [CH2]CC(C)C + [CH2]CN | 3.853 |
| methylsulfonyl | CC(C)CCCCS(C)(=O)=O | [CH2]CC(C)C + [CH2]CS(C)(=O)=O | 3.830 |
| tert-butyl | CC(C)CCCCC(C)(C)C | [CH2]CC(C)C + [CH2]CC(C)(C)C | 3.819 |
| hydroxy | CC(C)CCCCO | [CH2]CC(C)C + [CH2]CO | 3.856 |

| substituent | molecule | product | bond dissociation enthalpy (eV) |
| --- | --- | --- | --- |
| isopropyl | CC(C)c1nccc(C(=O)O)n1 | CC(C)c1n[c]cc(C(=O)O)n1 + [H] | 4.648 |
| acetoxy | CC(=O)Oc1nccc(C(=O)O)n1 | CC(=O)Oc1n[c]cc(C(=O)O)n1 + [H] | 4.715 |
| benzyl | O=C(O)c1ccnc(Cc2ccccc2)n1 | O=C(O)c1c[c]nc(Cc2ccccc2)n1 + [H] | 4.665 |
| acetyl | CC(=O)c1nccc(C(=O)O)n1 | CC(=O)c1n[c]cc(C(=O)O)n1 + [H] | 4.695 |
| cyclopropyl | O=C(O)c1ccnc(C2CC2)n1 | O=C(O)c1c[c]nc(C2CC2)n1 + [H] | 4.649 |